# Calculated geometry and vibrations (gas phase, Å, at the energy minimum)

## CS[C@@H]1CCC[C@H](OC(C)=O)N1, C8H15NO2S

Harmonic vibrations (cm^-1): 48, 57, 79, 92, 106, 120, 161, 205, 228, 244, 294, 309, 369, 378, 458, 507, 541, 554, 612, 676, 726, 786, 859, 878, 880, 922, 941, 961, 978, 990, 1000, 1031, 1070, 1074, 1093, 1120, 1152, 1165, 1204, 1236, 1285, 1291, 1301, 1334, 1348, 1350, 1370, 1382, 1397, 1414, 1421, 1475, 1480, 1482, 1488, 1492, 1498, 1500, 1506, 1792, 2950, 2990, 3027, 3050, 3052, 3053, 3067, 3089, 3107, 3110, 3143, 3143, 3153, 3182, 3509
Zero-point energy: 144.9 kcal/mol
Entropy at 298.15 K (vibrations below 60 cm^-1 counted as 60): 481.5 J/(mol K)
Rotational constants (GHz): 1.218, 0.497, 0.401

27
CS[C@@H]1CCC[C@H](OC(C)=O)N1 C8H15NO2S
C 0.6253 -0.3879 -3.3611
S 2.0208 -0.7774 -2.2882
C 1.1752 -1.0363 -0.7122
C 0.1779 -2.1823 -0.7255
C -0.4555 -2.3318 0.6535
C -1.0890 -1.0154 1.0820
C -0.0716 0.0995 1.0254
O -0.7798 1.3133 1.3157
C -0.0160 2.3966 1.5457
C -0.8607 3.6004 1.8316
O 1.1894 2.3825 1.5076
N 0.5134 0.1990 -0.2972
H 0.0482 -1.2753 -3.6079
H 1.0467 0.0260 -4.2737
H -0.0073 0.3556 -2.8836
H 2.0029 -1.3049 -0.0382
H -0.5994 -1.9674 -1.4611
H 0.6873 -3.0965 -1.0274
H 0.3122 -2.6241 1.3758
H -1.2036 -3.1242 0.6475
H -1.4911 -1.0756 2.0928
H -1.9057 -0.7534 0.4074
H 0.6922 -0.0248 1.8036
H -1.3819 3.8892 0.9205
H -1.6108 3.3637 2.5817
H -0.2279 4.4147 2.1649
H 1.2089 0.9369 -0.2794

## N=C(COc1ccccc1)OC[SiH3], C9H13NO2Si

Harmonic vibrations (cm^-1): 26, 42, 59, 67, 98, 144, 146, 190, 220, 237, 303, 317, 419, 494, 513, 516, 562, 575, 620, 626, 676, 702, 765, 790, 831, 851, 860, 898, 902, 940, 959, 960, 972, 978, 999, 1011, 1017, 1047, 1059, 1102, 1123, 1128, 1172, 1196, 1246, 1261, 1282, 1300, 1330, 1353, 1360, 1456, 1484, 1492, 1504, 1536, 1639, 1653, 1734, 2258, 2265, 2268, 3024, 3045, 3071, 3091, 3186, 3193, 3206, 3213, 3221, 3521
Zero-point energy: 127.7 kcal/mol
Entropy at 298.15 K (vibrations below 60 cm^-1 counted as 60): 491.1 J/(mol K)
Rotational constants (GHz): 2.455, 0.227, 0.209

26
N=C(COc1ccccc1)OC[SiH3] C9H13NO2Si
N 0.7412 -1.9048 1.5711
C 0.6872 -1.4904 0.3805
C 0.1197 -0.1935 -0.1301
O -0.3666 0.5324 0.9719
C -0.9343 1.7478 0.7164
C -1.4115 2.4336 1.8334
C -2.0029 3.6756 1.6775
C -2.1253 4.2470 0.4115
C -1.6490 3.5577 -0.6923
C -1.0505 2.3051 -0.5524
O 1.1606 -2.1994 -0.6625
C 1.7363 -3.4753 -0.3298
Si 2.3049 -4.2696 -1.9352
H 0.3261 -1.2076 2.1815
H -0.6780 -0.4127 -0.8447
H 0.9067 0.3565 -0.6526
H -1.3096 1.9757 2.8067
H -2.3715 4.2009 2.5470
H -2.5868 5.2161 0.2925
H -1.7380 3.9880 -1.6798
H -0.6874 1.7886 -1.4271
H 0.9947 -4.0846 0.1895
H 2.5617 -3.3307 0.3694
H 2.9012 -5.5798 -1.6103
H 3.3131 -3.4170 -2.5908
H 1.1579 -4.4597 -2.8413

## CC(=O)[C@@H](CBr)N=O, C4H6BrNO2

Harmonic vibrations (cm^-1): 38, 74, 92, 157, 166, 207, 256, 301, 398, 541, 588, 612, 730, 784, 814, 932, 982, 1034, 1116, 1166, 1192, 1221, 1262, 1372, 1402, 1470, 1474, 1483, 1590, 1794, 3042, 3074, 3114, 3125, 3170, 3198
Zero-point energy: 62.9 kcal/mol
Entropy at 298.15 K (vibrations below 60 cm^-1 counted as 60): 408.3 J/(mol K)
Rotational constants (GHz): 1.953, 0.868, 0.685

14
CC(=O)[C@@H](CBr)N=O C4H6BrNO2
C 0.3324 2.0225 0.4042
C -0.4321 0.7357 0.3709
O -1.5425 0.5962 0.8182
C 0.2642 -0.4479 -0.3263
C -0.2286 -1.7861 0.1508
Br 0.4649 -2.1125 1.9343
N 0.0228 -0.1998 -1.7947
O -0.6478 -1.0477 -2.3232
H 1.2031 1.9015 1.0500
H -0.2974 2.8233 0.7773
H 0.6969 2.2556 -0.5967
H 1.3444 -0.3381 -0.2132
H 0.1286 -2.5935 -0.4776
H -1.3089 -1.8093 0.2260